# Reaction enthalpies from bond strengths (computed, gas phase, 298.15 K, bond dissociation enthalpies in kJ/mol, ±2 kJ/mol)

NC(=O)C1CC(=O)N(Cl)C1 + [H][H] → O=CC1CC(=O)N(Cl)C1 + N; broken C-N in NC(=O)C1CC(=O)N(Cl)C1 420.0, H-H in [H][H] 435.4; formed C-H in O=CC1CC(=O)N(Cl)C1 377.7, N-H in N 448.6; ΔH 855.4 - 826.3 = 29.1 kJ/mol